## Bond strengths of CP(C)c1nccnc1CCCc1c[nH]nn1, calculated (gas phase, 298.15 K, from a machine-learned potential, ±0.03 eV)

bond: radicals formed | bond dissociation enthalpy (eV)
- C-P: [CH3] + C[P]c1nccnc1CCCc1c[nH]nn1 | 3.060
- C-P: C[P]C + [c]1nccnc1CCCc1c[nH]nn1 | 3.478
- C-C: [CH2]c1nccnc1P(C)C + [CH2]Cc1c[nH]nn1 | 3.535
- C-C: [CH2]Cc1nccnc1P(C)C + [CH2]c1c[nH]nn1 | 3.576
- C-H: CP(C)c1nccnc1[CH]CCc1c[nH]nn1 + [H] | 3.792
- C-H: CP(C)c1nccnc1CC[CH]c1c[nH]nn1 + [H] | 4.004
- C-H: CP(C)c1nccnc1C[CH]Cc1c[nH]nn1 + [H] | 4.272
- C-H: [CH2]P(C)c1nccnc1CCCc1c[nH]nn1 + [H] | 4.287
- C-C: CP(C)c1[c]nccn1 + [CH2]CCc1c[nH]nn1 | 4.447
- N-H: CP(C)c1nccnc1CCCC1=C[N]N=N1 + [H] | 4.455
- C-H: CP(C)c1nc[c]nc1CCCc1c[nH]nn1 + [H] | 4.606
- C-H: CP(C)c1n[c]cnc1CCCc1c[nH]nn1 + [H] | 4.625
- C-C: [CH2]CCc1nccnc1P(C)C + [c]1c[nH]nn1 | 4.921
- C-H: CP(C)c1nccnc1CCCc1[c][nH]nn1 + [H] | 5.255